## Computed conformers (isolated molecules, atoms numbered as in the SMILES, hydrogens last, ±0.4 kJ/mol)

### CC(C)(c1cc(Cl)cc2nn[nH]c12)[C@H](N)S(=O)(=O)[C@@H](CN)NN

| conformer | shape | ΔE (kJ/mol) |
| --- | --- | --- |
| 1 | C1-C2-C4-C5 5°; C1-C2-C14-N15 58°; C2-C14-N15-H34 -68°; C2-C14-S16-O17 -40°; C14-S16-C19-C20 93°; hydrogen bond N12-H···N21 2.14 Å | 0.0 |
| 2 | C1-C2-C4-C5 159°; C1-C2-C14-N15 177°; C2-C14-N15-H34 164°; C2-C14-S16-O17 -65°; C14-S16-C19-C20 93°; hydrogen bond N15-H···N21 2.19 Å; hydrogen bond N23-H···O17 2.21 Å | 1.7 |
| 3 | C1-C2-C4-C5 -122°; C1-C2-C14-N15 -174°; C2-C14-N15-H34 -79°; C2-C14-S16-O17 101°; C14-S16-C19-C20 -69°; hydrogen bond N21-H···N15 2.17 Å | 14.5 |
| 4 | C1-C2-C4-C5 -43°; C1-C2-C14-N15 -64°; C2-C14-N15-H34 -160°; C2-C14-S16-O17 28°; C14-S16-C19-C20 153°; hydrogen bond N15-H···O18 2.12 Å; hydrogen bond N21-H···O17 2.27 Å | 18.0 |
| 5 | C1-C2-C4-C5 -178°; C1-C2-C14-N15 62°; C2-C14-N15-H34 -86°; C2-C14-S16-O17 110°; C14-S16-C19-C20 -66°; hydrogen bond N21-H···O17 2.17 Å; hydrogen bond N23-H···O18 2.15 Å | 33.0 |

### Cc1ccc(C[C@H](CC=O)c2ccncc2)cc1

| conformer | shape | ΔE (kJ/mol) |
| --- | --- | --- |
| 1 | C4-C5-C6-C7 82°; C5-C6-C7-C8 -171°; C6-C7-C8-C9 73°; C7-C8-C9-O10 4°; C6-C7-C11-C12 75° | 0.0 |
| 2 | C4-C5-C6-C7 -96°; C5-C6-C7-C8 -172°; C6-C7-C8-C9 74°; C7-C8-C9-O10 4°; C6-C7-C11-C12 74° | 0.1 |
| 3 | C4-C5-C6-C7 -94°; C5-C6-C7-C8 59°; C6-C7-C8-C9 70°; C7-C8-C9-O10 4°; C6-C7-C11-C12 95° | 1.1 |
| 4 | C4-C5-C6-C7 -69°; C5-C6-C7-C8 -63°; C6-C7-C8-C9 164°; C7-C8-C9-O10 -9°; C6-C7-C11-C12 -125° | 2.6 |
| 5 | C4-C5-C6-C7 -90°; C5-C6-C7-C8 64°; C6-C7-C8-C9 67°; C7-C8-C9-O10 -118°; C6-C7-C11-C12 -87° | 4.1 |

### C/C(Br)=C/O

| conformer | shape | ΔE (kJ/mol) |
| --- | --- | --- |
| 1 | C2-C4-O5-H10 0° | 0.0 |
| 2 | C2-C4-O5-H10 -179° | 17.7 |

### C/C(Br)=C\O

| conformer | shape | ΔE (kJ/mol) |
| --- | --- | --- |
| 1 | C2-C4-O5-H10 178° | 0.0 |
| 2 | C2-C4-O5-H10 1° | 0.5 |

### C#CC/C=C/C(=C)B(O)O

| conformer | shape | ΔE (kJ/mol) |
| --- | --- | --- |
| 1 | C2-C3-C4-C5 -122°; C4-C5-C6-C7 -162°; C5-C6-B8-O9 25°; C6-B8-O9-H18 0°; C6-B8-O10-H19 -175° | 0.0 |
| 2 | C2-C3-C4-C5 -123°; C4-C5-C6-C7 -178°; C5-C6-B8-O9 7°; C6-B8-O9-H18 180°; C6-B8-O10-H19 -178° | 11.9 |
| 3 | C2-C3-C4-C5 -126°; C4-C5-C6-C7 179°; C5-C6-B8-O9 -2°; C6-B8-O9-H18 -179°; C6-B8-O10-H19 179° | 12.0 |
| 4 | C2-C3-C4-C5 123°; C4-C5-C6-C7 37°; C5-C6-B8-O9 -4°; C6-B8-O9-H18 -179°; C6-B8-O10-H19 180° | 16.2 |

### C#CC/C=C\C(=C)B(O)O

| conformer | shape | ΔE (kJ/mol) |
| --- | --- | --- |
| 1 | C2-C3-C4-C5 116°; C4-C5-C6-C7 142°; C5-C6-B8-O9 168°; C6-B8-O9-H18 176°; C6-B8-O10-H19 4° | 0.0 |
| 2 | C2-C3-C4-C5 -106°; C4-C5-C6-C7 51°; C5-C6-B8-O9 8°; C6-B8-O9-H18 2°; C6-B8-O10-H19 -178° | 3.4 |
| 3 | C2-C3-C4-C5 -133°; C4-C5-C6-C7 152°; C5-C6-B8-O9 -35°; C6-B8-O9-H18 0°; C6-B8-O10-H19 -6° | 11.8 |
| 4 | C2-C3-C4-C5 103°; C4-C5-C6-C7 -44°; C5-C6-B8-O9 -174°; C6-B8-O9-H18 -179°; C6-B8-O10-H19 179° | 15.0 |